Reaction enthalpies from bond strengths, calculated (isolated molecules, 298.15 K, bond dissociation enthalpies in kcal/mol, machine-learned potential, ±0.5 kcal/mol)

C=CCC(Br)N=O + hydrogen fluoride (F) -> C=CF + CC(Br)N=O: ΔH 10.7 kcal/mol
  broken: C-C in C=CCC(Br)N=O 98.5, F-H in hydrogen fluoride (F) 136.3
  formed: C-F in C=CF 124.1, C-H in CC(Br)N=O 100.0